Enthalpies of isomers, calculated (isolated molecules, 298.15 K):

C17H28O3 (±0.3 kcal/mol)

isomer                                        enthalpy above the lowest of these (kcal/mol)
O=C(O[C@@H]1CCOC[C@@H]2CCCC[C@@H]2C1)C1CCCC1  5.2
O=C(O[C@@H]1CCOC[C@H]2CCCC[C@@H]2C1)C1CCCC1   0.0
O=C(O[C@@H]1CCOC[C@@H]2CCCC[C@H]2C1)C1CCCC1   1.7
O=C(O[C@@H]1CCOC[C@H]2CCCC[C@H]2C1)C1CCCC1    2.6

C4H9NO3S (±0.19 kcal/mol)

isomer                enthalpy above the lowest of these (kcal/mol)
C/C(CS(C)(=O)=O)=N/O  0.0
C/C(CS(C)(=O)=O)=N\O  0.4

C7H15NO2 (±0.2 kcal/mol)

isomer               enthalpy above the lowest of these (kcal/mol)
COC/C(=N\O)C(C)(C)C  0.0
COC/C(=N/O)C(C)(C)C  1.2

C17H29NOSi (±0.9 kcal/mol)

isomer                                                 enthalpy above the lowest of these (kcal/mol)
CCOc1ccc(CC2([Si](C)(C)C)CCNCC2)cc1                    0.0
C[Si](C)(C)[C@@]1(CCCc2cccnc2)CCCCOC1                  4.2
C=CC[Si](C)(C)[C@@H]1C[C@H](C#C[C@@H]2OCC[C@H]2CC)CN1  56.4